Enthalpies of isomers (calculated, gas phase, 298.15 K)

C6H6N2O2 (±1.9 kJ/mol)

{"isomer": "CC(=O)Oc1cnccn1", "relative_enthalpy_kj_per_mol": 97.4}
{"isomer": "Cc1ncccc1[N+](=O)[O-]", "relative_enthalpy_kj_per_mol": 353.0}
{"isomer": "COC(=O)c1cnccn1", "relative_enthalpy_kj_per_mol": 120.1}
{"isomer": "Nc1cccnc1C(=O)O", "relative_enthalpy_kj_per_mol": 0.0}
{"isomer": "CC(=O)c1cnc(O)cn1", "relative_enthalpy_kj_per_mol": 85.4}
{"isomer": "Cc1cnc(C(=O)O)cn1", "relative_enthalpy_kj_per_mol": 46.8}

C12H9F3N2O3S (±1.3 kJ/mol)

{"isomer": "NS(=O)(=O)c1cccc2cc(/C(=N/O)C(F)(F)F)ccc12", "relative_enthalpy_kj_per_mol": 9.5}
{"isomer": "NS(=O)(=O)c1cccc2cc(/C(=N\\O)C(F)(F)F)ccc12", "relative_enthalpy_kj_per_mol": 0.0}

C10H16O2S (±1 kJ/mol)

{"isomer": "CS(=O)(=O)/C=C(\\C1CCC1)C1CC1", "relative_enthalpy_kj_per_mol": 4.1}
{"isomer": "CS(=O)(=O)/C=C(/C1CCC1)C1CC1", "relative_enthalpy_kj_per_mol": 0.0}

C15H19F3N2O4 (±4 kJ/mol)

{"isomer": "C#C[C@H]1[C@H](C)[C@@H](NC(C)=O)C[C@@H](C=C)C[C@@]1(OC(F)(F)F)[N+](=O)[O-]", "relative_enthalpy_kj_per_mol": 356.0}
{"isomer": "C=C[C@H](C)O[C@](C)(N)c1c(COC=O)cc(N)cc1OC(F)(F)F", "relative_enthalpy_kj_per_mol": 0.0}

C9H12F3NO2 (±1 kJ/mol)

{"isomer": "CC(C)(C)[C@H]1C(=O)NC(=O)[C@@H]1C(F)(F)F", "relative_enthalpy_kj_per_mol": 0.0}
{"isomer": "CC(C)(C)[C@H]1C(=O)NC(=O)[C@H]1C(F)(F)F", "relative_enthalpy_kj_per_mol": 32.1}

C17H19N3OS (±1.3 kJ/mol)

{"isomer": "O=C(C[C@H]1CN[C@H]2CCS[C@@H]2C1)c1cnc2ccncc2c1", "relative_enthalpy_kj_per_mol": 7.8}
{"isomer": "O=C(C[C@H]1CN[C@@H]2CCS[C@@H]2C1)c1cnc2ccncc2c1", "relative_enthalpy_kj_per_mol": 0.1}
{"isomer": "O=C(C[C@H]1CN[C@@H]2CCS[C@H]2C1)c1cnc2ccncc2c1", "relative_enthalpy_kj_per_mol": 4.9}
{"isomer": "O=C(C[C@H]1CN[C@H]2CCS[C@H]2C1)c1cnc2ccncc2c1", "relative_enthalpy_kj_per_mol": 0.0}